Calculated enthalpies of homolysis (isolated molecules, 298.15 K, ±2 kJ/mol)

**Oc1ccc2ccc(C(F)(F)F)cc2n1**

| bond | radicals formed | enthalpy of homolysis (kJ/mol) |
| --- | --- | --- |
| C-O | hydroxyl radical, [OH] + FC(F)(F)c1ccc2cc[c]nc2c1 | 483 |
| C-C | Oc1ccc2cc[c]cc2n1 + F[C](F)F | 462 |
| C-F | Oc1ccc2ccc([C](F)F)cc2n1 + fluorine atom, [F] | 495 |
| O-H | [O]c1ccc2ccc(C(F)(F)F)cc2n1 + hydrogen atom, [H] | 413 |
| C-H | Oc1[c]cc2ccc(C(F)(F)F)cc2n1 + hydrogen atom, [H] | 481 |
| C-H | Oc1c[c]c2ccc(C(F)(F)F)cc2n1 + hydrogen atom, [H] | 474 |
| C-H | Oc1ccc2[c]cc(C(F)(F)F)cc2n1 + hydrogen atom, [H] | 475 |
| C-H | Oc1ccc2c[c]c(C(F)(F)F)cc2n1 + hydrogen atom, [H] | 480 |
| C-H | Oc1ccc2ccc(C(F)(F)F)[c]c2n1 + hydrogen atom, [H] | 487 |

**COCCc1cccc(N)c1**

| bond | radicals formed | enthalpy of homolysis (kJ/mol) |
| --- | --- | --- |
| C-O | methyl radical, [CH3] + Nc1cccc(CC[O])c1 | 349 |
| C-O | methoxy radical, C[O] + [CH2]Cc1cccc(N)c1 | 362 |
| C-C | [CH2]OC + [CH2]c1cccc(N)c1 | 313 |
| C-C | [CH2]COC + Nc1c[c]ccc1 | 433 |
| C-N | COCCc1c[c]ccc1 + amino radical, [NH2] | 435 |
| C-H | [CH2]OCCc1cccc(N)c1 + hydrogen atom, [H] | 402 |
| C-H | CO[CH]Cc1cccc(N)c1 + hydrogen atom, [H] | 399 |
| C-H | COC[CH]c1cccc(N)c1 + hydrogen atom, [H] | 376 |
| C-H | COCCc1[c]ccc(N)c1 + hydrogen atom, [H] | 476 |
| C-H | COCCc1c[c]cc(N)c1 + hydrogen atom, [H] | 470 |
| C-H | COCCc1cc[c]c(N)c1 + hydrogen atom, [H] | 475 |
| N-H | COCCc1cccc([NH])c1 + hydrogen atom, [H] | 379 |
| C-H | COCCc1[c]c(N)ccc1 + hydrogen atom, [H] | 474 |

**3-dihydroxyborylpyridine, OB(O)c1cccnc1**

| bond | radicals formed | enthalpy of homolysis (kJ/mol) |
| --- | --- | --- |
| B-O | hydroxyl radical, [OH] + O[B]c1cccnc1 | 622 |
| C-B | O[B]O + [c]1cccnc1 | 495 |
| O-H | [O]B(O)c1cccnc1 + hydrogen atom, [H] | 483 |
| C-H | OB(O)c1[c]ccnc1 + hydrogen atom, [H] | 460 |
| C-H | OB(O)c1c[c]cnc1 + hydrogen atom, [H] | 473 |
| C-H | OB(O)c1cc[c]nc1 + hydrogen atom, [H] | 448 |
| C-H | OB(O)c1[c]nccc1 + hydrogen atom, [H] | 438 |